# Computed enthalpies of isomers (gas phase, 298.15 K)

## C9H16O2 (±0.9 kJ/mol)

isomer,ΔH relative to the lowest isomer listed (kJ/mol)
COCC(=O)/C=C/CC(C)C,0.0
COCC(=O)/C=C\CC(C)C,8.4

## C12H23Cl (±1 kJ/mol)

isomer,ΔH relative to the lowest isomer listed (kJ/mol)
CC(C)(C)[C@@H]1CCCC[C@@H](Cl)CC1,0.0
CC(C)(C)[C@@H]1CCCC[C@H](Cl)CC1,7.9

## C11H23BN2O6 (±1.3 kJ/mol)

isomer,ΔH relative to the lowest isomer listed (kJ/mol)
CO[C@@H]1[C@@H](NC(C)=O)CCC[C@H](B(O)O)N1CC(O)O,2.7
CO[C@@H]1[C@H](NC(C)=O)CCC[C@H](B(O)O)N1CC(O)O,1.6
CO[C@@H]1[C@@H](NC(C)=O)CCC[C@@H](B(O)O)N1CC(O)O,0.0

## C6H11N3 (±1.7 kJ/mol)

isomer,ΔH relative to the lowest isomer listed (kJ/mol)
CC(C)(C)n1nccn1,58.8
CC(C)(C)c1cn[nH]n1,57.6
C[C@@]1(C#N)NCC[C@@H]1N,35.6
CC(C)Cc1ncn[nH]1,0.6
CC(C)(C)n1cncn1,6.4
CNc1nn(C)cc1C,71.7
N#CN1CCCNCC1,101.5
CC(C)(C)c1nc[nH]n1,0.0

## C9H14O2S (±0.9 kJ/mol)

isomer,ΔH relative to the lowest isomer listed (kJ/mol)
O=C(O)[C@@H]1C[C@H]2CCCS[C@H]2C1,1.6
O=C(O)[C@@H]1C[C@@H]2CCCS[C@H]2C1,0.0
O=C(O)[C@@H]1C[C@H]2CCCS[C@@H]2C1,0.2
O=C(O)[C@@H]1C[C@@H]2CCCS[C@@H]2C1,4.4

## C5H11N4OP (±2 kJ/mol)

isomer,ΔH relative to the lowest isomer listed (kJ/mol)
COc1nn[nH]c1[P@@](C)CN,98.7
CN(c1noc(N)n1)P(C)C,0.0
CCOC[P@@](C)c1nnn[nH]1,122.7